**Geometry, calculated (gas phase, Å, at the energy minimum)**

28
C10H15BrOS
C 2.998 -0.422 -0.630
H 2.587 -3.142 -1.112
C 1.992 -1.381 -0.013
O 0.303 1.231 -0.225
C -2.658 -1.018 -0.103
H 3.462 -2.898 0.398
C -1.615 2.642 0.083
C 2.482 -2.820 -0.075
C -2.486 1.405 0.277
C -0.212 2.302 0.521
H 3.948 -0.489 -0.095
H -1.861 0.335 -1.490
H 1.801 -1.106 1.027
H -3.913 -2.828 0.432
C -0.410 0.023 0.035
H -2.593 1.188 1.343
H -0.373 -0.188 1.112
C -3.332 -1.972 0.192
H 2.643 0.604 -0.592
H -1.584 2.937 -0.967
H -3.488 1.573 -0.115
Br 0.997 3.791 0.252
H 3.175 -0.687 -1.672
H 1.794 -3.498 0.425
H -1.997 3.480 0.664
C -1.872 0.175 -0.408
H -0.164 2.082 1.591
S 0.374 -1.319 -0.854

Structure: C#C[C@H]1CC[C@H](Br)O[C@@H]1SC(C)C

28
C10H15BrOS
S 1.557 -0.518 -0.049
C 2.926 -0.980 2.213
C -0.277 -1.063 -2.470
H 0.841 -0.464 2.207
C -1.782 0.844 -2.008
C -0.373 0.254 -1.840
H 3.841 -0.719 1.680
H -3.774 0.547 -1.199
C 1.999 1.342 1.979
C -0.228 -2.140 -3.007
C -2.791 0.079 -1.155
H -2.072 0.819 -3.057
H -1.756 1.892 -1.696
O -1.032 -0.547 0.371
C -0.052 0.205 -0.341
H 2.904 1.674 1.471
H 0.356 0.918 -2.309
H 1.169 1.960 1.638
H -2.881 -0.950 -1.504
C 1.760 -0.136 1.720
H 2.734 -2.041 2.069
H 2.119 1.514 3.050
H -0.166 -3.095 -3.467
H 3.091 -0.797 3.275
Br -3.486 -0.952 1.417
H -2.270 1.064 0.704
C -2.296 0.059 0.272
H -0.062 1.235 0.034

Structure: C#C[C@H]1CC[C@@H](Br)O[C@H]1SC(C)C